## Conformers (calculated, gas phase, atoms numbered as in the SMILES, hydrogens last, from a machine-learned potential, ±0.4 kJ/mol)

### C=C[C@@H](N/C=C\B(O)O)C(F)(F)F

| conformer | shape | energy above the lowest (kJ/mol) |
| --- | --- | --- |
| 1 | C1-C2-C3-N4 11°; C2-C3-N4-C5 -149°; C3-N4-C5-C6 -166°; C5-C6-B7-O8 179°; C6-B7-O8-H21 0°; hydrogen bond N4-H···O9 2.02 Å | 0.00 |
| 2 | C1-C2-C3-N4 118°; C2-C3-N4-C5 -85°; C3-N4-C5-C6 157°; C5-C6-B7-O8 0°; C6-B7-O8-H21 -180°; hydrogen bond N4-H···O8 2.02 Å | 6.06 |
| 3 | C1-C2-C3-N4 116°; C2-C3-N4-C5 52°; C3-N4-C5-C6 163°; C5-C6-B7-O8 -179°; C6-B7-O8-H21 0°; hydrogen bond N4-H···O9 2.02 Å | 10.52 |

### CC#C[C@@H]1CCN1

| conformer | shape | energy above the lowest (kJ/mol) |
| --- | --- | --- |
| 1 | differs in other angles | 0.00 |
| 2 | differs in other angles | 0.03 |
| 3 | differs in other angles | 2.21 |
| 4 | differs in other angles | 2.26 |

### c1ccc2c(c1)CCC[C@@H]1CCCCNC[C@H]21

| conformer | shape | energy above the lowest (kJ/mol) |
| --- | --- | --- |
| 1 | differs in other angles | 0.00 |
| 2 | differs in other angles | 4.90 |
| 3 | differs in other angles | 5.58 |
| 4 | differs in other angles | 7.67 |
| 5 | differs in other angles | 15.73 |

### Cc1ccc(-c2cc(C3CC3)[nH]n2)cc1

| conformer | shape | energy above the lowest (kJ/mol) |
| --- | --- | --- |
| 1 | C4-C5-C6-C7 -179°; C7-C8-C9-C10 31° | 0.00 |
| 2 | C4-C5-C6-C7 -2°; C7-C8-C9-C10 -35° | 0.54 |
| 3 | C4-C5-C6-C7 177°; C7-C8-C9-C10 -135° | 2.82 |

### C#C[C@@H](Cc1ccncc1)N=O

| conformer | shape | energy above the lowest (kJ/mol) |
| --- | --- | --- |
| 1 | C2-C3-C4-C5 58°; C3-C4-C5-C6 87°; C2-C3-N11-O12 1° | 0.00 |
| 2 | C2-C3-C4-C5 -65°; C3-C4-C5-C6 92°; C2-C3-N11-O12 130° | 0.30 |
| 3 | C2-C3-C4-C5 -176°; C3-C4-C5-C6 87°; C2-C3-N11-O12 118° | 0.59 |
| 4 | C2-C3-C4-C5 -167°; C3-C4-C5-C6 -108°; C2-C3-N11-O12 -114° | 2.97 |
| 5 | C2-C3-C4-C5 53°; C3-C4-C5-C6 -93°; C2-C3-N11-O12 128° | 4.79 |

### COc1ccc(-c2cc(C#N)n[nH]2)cc1

| conformer | shape | energy above the lowest (kJ/mol) |
| --- | --- | --- |
| 1 | C1-O2-C3-C4 179°; C5-C6-C7-C8 -148° | 0.00 |
| 2 | C1-O2-C3-C4 0°; C5-C6-C7-C8 -148° | 0.14 |